Isomers, computed (gas phase, 298.15 K)

**C8H6F3NO2 (±0.6 kcal/mol)**

isomer,enthalpy above the lowest of these (kcal/mol)
O=C1N[C@H](c2ccco2)[C@H]1C(F)(F)F,25.4
O=Cc1cccc(NOC(F)(F)F)c1,43.4
COC(=O)c1cc(C(F)(F)F)ccn1,5.3
O/N=C/c1cccc(OC(F)(F)F)c1,41.4
N#C[C@H](COC(F)(F)F)c1ccco1,29.7
COC(=O)c1ccnc(C(F)(F)F)c1,3.6
CC(=O)Oc1cccnc1C(F)(F)F,5.1
CC(=O)Oc1ncccc1C(F)(F)F,0.0

**C8H8ClNO (±0.2 kcal/mol)**

isomer,enthalpy above the lowest of these (kcal/mol)
O/N=C(/Cl)Cc1ccccc1,2.2
O/N=C(\Cl)Cc1ccccc1,0.0

**C13H13NO3 (±0.7 kcal/mol)**

isomer,enthalpy above the lowest of these (kcal/mol)
COC/C=C/C(=O)OCc1ccc(C#N)cc1,53.2
CC(=O)[C@H]1C(=O)NC(=O)[C@@H]1Cc1ccccc1,0.0
CC(=O)CCC(=O)[C@H](O)c1ccc(C#N)cc1,31.1

**C10H10FN3O (±0.7 kcal/mol)**

isomer,enthalpy above the lowest of these (kcal/mol)
CNc1nc2[nH]ccc2c(F)c1C(C)=O,0.0
C[C@H](Oc1ccccc1)c1n[nH]nc1F,41.2
N#Cc1ccc([C@H](N)C(=O)NCF)cc1,4.0

**C10H17N7O (±0.3 kcal/mol)**

isomer,enthalpy above the lowest of these (kcal/mol)
CN(C)[C@H]1CC[C@@H]2[C@H]1[C@]2(NN)C(=O)c1nnn[nH]1,1.2
CN(C)[C@H]1CC[C@H]2[C@@H]1[C@@]2(NN)C(=O)c1nnn[nH]1,4.9
CN(C)[C@H]1CC[C@@H]2[C@H]1[C@@]2(NN)C(=O)c1nnn[nH]1,0.0

**C7H16Si (±0.4 kcal/mol)**

isomer,enthalpy above the lowest of these (kcal/mol)
C=CC[SiH2]C(C)(C)C,26.5
CC1([Si](C)(C)C)CC1,8.8
CC(C)=C[Si](C)(C)C,0.0
CC(C)(C)[C@H]1C[C@@H]1[SiH3],35.2
CC/C=C/[Si](C)(C)C,2.3
CC[C@H]1CC[C@@H]([SiH3])C1,20.0
CC(C)(C)C/C=C/[SiH3],28.8
C/C=C(\C)[Si](C)(C)C,1.9

**C13H16N6O2S2 (±0.3 kcal/mol)**

isomer,enthalpy above the lowest of these (kcal/mol)
O=S(=O)(Nc1cnc2nncnc2n1)[C@H]1CS[C@H]2CCC[C@@H]2C1,4.8
O=S(=O)(Nc1cnc2nncnc2n1)[C@H]1CS[C@@H]2CCC[C@@H]2C1,0.1
O=S(=O)(Nc1cnc2nncnc2n1)[C@H]1CS[C@H]2CCC[C@H]2C1,0.7
O=S(=O)(Nc1cnc2nncnc2n1)[C@H]1CS[C@@H]2CCC[C@H]2C1,0.0

**C8H13NO2 (±0.2 kcal/mol)**

isomer,enthalpy above the lowest of these (kcal/mol)
C=CC/C(COC(C)=O)=N\C,0.0
C=CC/C(COC(C)=O)=N/C,1.6